Vibrations (computed, gas phase, harmonic)

**NCc1ncccc1[N+](=O)[O-], C6H7N3O2**

Frequencies (harmonic, cm-1): 58, 105, 110, 176, 246, 300, 320, 376, 402, 437, 520, 564, 607, 673, 739, 782, 817, 838, 873, 894, 917, 980, 1006, 1066, 1097, 1111, 1158, 1172, 1236, 1280, 1302, 1380, 1390, 1396, 1471, 1485, 1493, 1582, 1614, 1646, 1658, 3083, 3137, 3182, 3215, 3228, 3506, 3597
Zero-point energy: 360 kJ/mol
Entropy at 298.15 K (vibrations below 60 cm^-1 counted as 60): 400.1 J/(mol K)
Rotational constants (GHz): 1.434, 1.222, 0.700

**CN(C)[C@@H]1C=C1CN, C6H12N2**

Frequencies (harmonic, cm-1): 54, 69, 116, 196, 245, 250, 251, 284, 327, 352, 415, 518, 624, 713, 755, 876, 897, 907, 982, 1029, 1033, 1059, 1083, 1120, 1127, 1182, 1189, 1217, 1250, 1309, 1368, 1385, 1391, 1438, 1468, 1478, 1490, 1502, 1504, 1517, 1669, 1812, 2937, 2941, 2976, 3043, 3072, 3074, 3081, 3119, 3123, 3280, 3503, 3586
Zero-point energy: 462 kJ/mol
Entropy at 298.15 K (vibrations below 60 cm^-1 counted as 60): 400.2 J/(mol K)
Rotational constants (GHz): 4.610, 1.065, 0.923

**CP(C)c1cnc2c(c1NN)CCCC2, C11H18N3P**

Frequencies (harmonic, cm-1): 35, 57, 96, 109, 120, 156, 171, 194, 208, 222, 230, 250, 287, 311, 322, 344, 360, 378, 445, 475, 526, 548, 567, 615, 662, 681, 698, 729, 776, 808, 828, 844, 876, 892, 898, 905, 919, 923, 953, 970, 988, 1032, 1076, 1094, 1109, 1143, 1159, 1175, 1213, 1254, 1273, 1276, 1283, 1308, 1318, 1319, 1333, 1372, 1377, 1386, 1388, 1438, 1464, 1468, 1469, 1476, 1478, 1480, 1487, 1497, 1507, 1515, 1603, 1628, 1681, 3022, 3027, 3031, 3032, 3034, 3044, 3076, 3083, 3088, 3091, 3119, 3120, 3130, 3132, 3148, 3455, 3480, 3575
Zero-point energy: 743 kJ/mol
Entropy at 298.15 K (vibrations below 60 cm^-1 counted as 60): 516.8 J/(mol K)
Rotational constants (GHz): 0.979, 0.353, 0.286

**CCC(=O)c1cccc(C(=O)C(=O)OC)c1C, C13H14O4**

Frequencies (harmonic, cm-1): 28, 40, 52, 61, 78, 115, 135, 150, 164, 189, 198, 220, 235, 241, 282, 310, 321, 340, 358, 406, 424, 466, 499, 535, 583, 592, 676, 698, 736, 767, 790, 812, 820, 839, 844, 938, 957, 981, 1002, 1022, 1050, 1057, 1091, 1094, 1112, 1150, 1184, 1194, 1220, 1223, 1262, 1266, 1292, 1322, 1362, 1383, 1422, 1423, 1466, 1469, 1479, 1485, 1497, 1501, 1504, 1506, 1508, 1515, 1626, 1636, 1742, 1742, 1789, 3036, 3056, 3057, 3068, 3075, 3130, 3132, 3142, 3149, 3152, 3189, 3194, 3206, 3216
Zero-point energy: 648 kJ/mol
Entropy at 298.15 K (vibrations below 60 cm^-1 counted as 60): 557.0 J/(mol K)
Rotational constants (GHz): 0.869, 0.270, 0.219